Computed conformers of C=CC(=C)/C=C\C(F)F (isolated molecules, atoms numbered as in the SMILES, hydrogens last, ±0.004 eV)

conformer: shape | relative energy (eV)
1: C1-C2-C3-C4 -174°; C2-C3-C5-C6 -132°; C5-C6-C7-F8 -102° | 0.000
2: C1-C2-C3-C4 44°; C2-C3-C5-C6 16°; C5-C6-C7-F8 -98° | 0.107
3: C1-C2-C3-C4 37°; C2-C3-C5-C6 137°; C5-C6-C7-F8 101° | 0.118